## Calculated reaction enthalpies from bond strengths (gas phase, 298.15 K, bond dissociation enthalpies in kcal/mol, from a machine-learned potential, ±0.5 kcal/mol)

CC(C)(CC#N)[N+](=O)[O-] + hydrogen, [H][H] → hydrogen cyanide, C#N + CC(C)(C)[N+](=O)[O-]: ΔH -4.9 kcal/mol
  broken: C-C in CC(C)(CC#N)[N+](=O)[O-] 120.4, H-H in hydrogen, [H][H] 104.1
  formed: C-H in hydrogen cyanide, C#N 126.3, C-H in CC(C)(C)[N+](=O)[O-] 103.1

CC(C)(CC(=O)O)C(N)=O + chloromethane, CCl → CC(=O)C(C)(C)CC(=O)O + NCl: ΔH 35.9 kcal/mol
  broken: C-N in CC(C)(CC(=O)O)C(N)=O 98.2, C-Cl in chloromethane, CCl 83.6
  formed: C-C in CC(=O)C(C)(C)CC(=O)O 84.6, N-Cl in NCl 61.3

CC(C)(CC(=O)O)C1CC1 + methane, C → tert-butylcyclopropane, CC(C)(C)C1CC1 + acetic acid, CC(=O)O: ΔH 1.8 kcal/mol
  broken: C-C in CC(C)(CC(=O)O)C1CC1 80.9, C-H in methane, C 104.7
  formed: C-C in tert-butylcyclopropane, CC(C)(C)C1CC1 85.2, C-H in acetic acid, CC(=O)O 98.6

CC(C)(CC(=O)O)S(C)(=O)=O + methane, C → propionic acid, CCC(=O)O + CC(C)S(C)(=O)=O: ΔH 3.3 kcal/mol
  broken: C-C in CC(C)(CC(=O)O)S(C)(=O)=O 82.3, C-H in methane, C 104.7
  formed: C-C in propionic acid, CCC(=O)O 86.7, C-H in CC(C)S(C)(=O)=O 97.0